**Proton affinities of COc1ccc(C=CC(=O)Cc2ccco2)cc1, computed (gas phase, 298.15 K, ±3 kJ/mol)**

ion formed	atom	proton affinity (kJ/mol)
COc1ccc(C=CC(=[OH+])Cc2ccco2)cc1	O	937.0
C[OH+]c1ccc(C=CC(=O)Cc2ccco2)cc1	O	777.2